**Geometry, computed (isolated molecules, Å, at the energy minimum)**

20
C7H10O3
H -0.0607 -0.9325 0.9768
C -0.7258 1.4114 -0.4074
H 0.2982 1.6859 -0.6659
H -0.7655 3.1554 2.2517
O -0.5922 3.0206 1.3116
C -0.3992 -2.4508 -0.4373
H -1.3715 2.0815 -0.9774
O -1.2778 -2.7774 -1.1962
H -1.0036 -0.1683 -1.8249
H 3.4131 -0.4413 -0.1297
C -1.0220 -0.0407 -0.7420
H -2.0276 -0.3007 -0.4149
C 2.4136 -0.5939 0.2504
C -0.0327 -1.0168 -0.1136
H 2.2792 -0.5798 1.3241
O -1.3428 0.9947 1.8932
C -0.9284 1.7418 1.0448
H 1.5421 -0.7916 -1.6434
H 0.2223 -3.2112 0.0694
C 1.3812 -0.7862 -0.5693

Structure: C=C[C@H](C=O)CCC(=O)O

22
C7H12ClNO
H -0.5809 1.6335 0.9761
N -0.4396 -0.9598 -0.0356
O -1.4479 1.9474 -1.6434
H -2.4244 -0.8442 -1.9760
H 0.6516 2.2889 -0.0817
H -1.2827 -0.8258 0.5166
C 0.3209 1.3776 0.4137
H 0.1048 -0.3675 2.6064
H 1.4658 -1.6974 0.2329
H 0.8504 0.1103 -1.2358
C 0.5953 -1.4607 0.8451
H 1.6036 1.5534 2.1466
H 2.3272 0.7036 0.7959
C -1.1059 0.7866 -1.6052
C -0.0363 0.3226 -0.6224
C 1.3949 0.8374 1.3524
Cl 0.0395 -3.0116 1.5387
C -1.6893 -0.2537 -2.5226
H -0.9238 -0.9489 -2.8616
C 0.9746 -0.5012 1.9585
H 1.7741 -0.9303 2.5619
H -2.1720 0.2397 -3.3605

Structure: CC(=O)[C@H]1CCC[C@@H](Cl)N1

16
C6H7NO2
C 0.0946 -0.1341 -0.0913
N -2.0614 0.7962 -0.9631
C 0.8394 -1.2271 -0.4314
H -2.9722 0.4689 -1.2342
O 0.2407 -1.9377 -1.3931
H 1.7521 -0.2018 2.2080
C -1.0759 -0.1764 -0.9338
H 1.7768 -1.6078 -0.0678
C -0.9353 -1.2885 -1.7021
O -0.4293 1.7271 1.2198
H 1.7738 1.5661 2.3892
C 1.6939 0.7495 1.6790
C 0.3801 0.8540 0.9490
H 2.5225 0.7899 0.9727
H -2.0699 1.3579 -0.1258
H -1.5299 -1.7361 -2.4750

Structure: CC(=O)c1cocc1N

11
C4H5NSi
C -0.4743 -1.7730 -0.5466
H -0.0289 2.0722 -1.1746
Si 0.6785 1.7364 0.0716
N -0.6441 -3.8213 -2.0302
C -0.5661 -2.8835 -1.3496
H -1.2797 0.7693 1.2364
H 0.2200 0.1558 1.9213
C -0.2878 0.3908 0.9845
H 2.0292 1.2358 -0.2313
C -0.4067 -0.8039 0.1744
H 0.7600 2.9214 0.9440

Structure: N#CC#CC[SiH3]

27
C8H17NO
O 0.1834 1.2196 -0.9465
H 3.0429 -1.4059 -0.0541
H 0.7869 -0.8561 -2.1013
C 0.7411 -1.7719 -1.5169
H 0.9670 -2.6430 1.8139
H -1.8414 1.3731 1.4263
C 2.2094 -0.7719 0.2516
H 1.7049 -3.4376 0.4209
H 2.2722 0.1675 -0.2913
H -0.0009 3.4126 -0.0462
H -1.2225 -1.2310 0.3899
H -2.6639 0.7896 -0.0097
H -1.0526 4.6177 0.2353
N -0.8739 3.6391 0.4125
C -1.9369 2.8193 -0.1645
C 0.8855 -1.4838 -0.0234
H -0.2073 -2.2718 -1.7248
C -1.8184 1.3927 0.3346
C -0.2957 -0.6547 0.4883
H -2.8940 3.2241 0.1628
C 0.8728 -2.8087 0.7393
H 2.3211 -0.5659 1.3179
C -0.5530 0.7016 -0.1325
H -0.1817 -0.4802 1.5645
H -0.0536 -3.3573 0.5598
H -1.9355 2.8153 -1.2588
H 1.5441 -2.4323 -1.8473

Structure: CC(C)(C)CC(=O)CCN

9
C4H3BrS
H -2.3259 0.6134 -0.6545
H -1.1870 0.0734 1.6649
C 1.0999 -0.1617 -0.7685
C -0.6904 0.0735 0.7084
S -0.2021 0.2607 -1.7943
C 0.6873 -0.2218 0.5292
C -1.2953 0.3552 -0.4820
H 2.0858 -0.3413 -1.1598
Br 1.8277 -0.6514 1.9566

Structure: Brc1ccsc1